Relaxed molecules, computed positions (Å). Atoms in the order of the SMILES, hydrogens last

O1: at (-1.033, -1.222, -2.212)
N2: at (-0.741, -2.151, -1.469)
O3: at (-0.617, -3.315, -1.803)
C4: at (-0.487, -1.801, -0.038)
S5: at (1.172, -1.169, 0.184)
C6: at (1.074, 0.443, -0.649)
C7: at (0.000, 1.407, -0.164)
C8: at (0.051, 1.753, 1.315)
O9: at (-0.460, 0.727, 2.154)
H10: at (-0.568, -2.719, 0.531)
H11: at (-1.238, -1.072, 0.253)
H12: at (0.971, 0.263, -1.717)
H13: at (2.067, 0.859, -0.474)
H14: at (-0.992, 1.027, -0.412)
H15: at (0.128, 2.328, -0.739)
H16: at (1.074, 2.014, 1.606)
H17: at (-0.575, 2.623, 1.503)
H18: at (0.172, 0.003, 2.131)

SMILES: O=[N+]([O-])CSCCCO

---

N1: at (0.110, 1.495, 0.656)
C2: at (-0.789, 0.494, 0.605)
O3: at (-1.881, 0.535, 1.136)
C4: at (-0.407, -0.766, -0.163)
C5: at (0.922, -0.850, -0.844)
O6: at (1.807, -0.065, -0.902)
F7: at (1.043, -2.038, -1.460)
H8: at (1.000, 1.421, 0.196)
H9: at (-0.145, 2.323, 1.161)
H10: at (-0.480, -1.606, 0.528)
H11: at (-1.179, -0.941, -0.912)

SMILES: NC(=O)CC(=O)F

---

C1: at (3.461, -1.587, -0.923)
C2: at (2.136, -1.402, -0.968)
C3: at (1.325, -1.176, 0.214)
C4: at (-0.003, -0.994, 0.161)
S5: at (-0.979, -0.879, 1.607)
C6: at (-2.082, 0.504, 1.127)
C7: at (-2.863, 0.136, -0.052)
N8: at (-3.436, -0.151, -1.016)
C9: at (-1.314, 1.780, 0.939)
C10: at (-1.241, 2.464, -0.200)
H11: at (4.039, -1.743, -1.821)
H12: at (3.992, -1.586, 0.020)
H13: at (1.623, -1.413, -1.922)
H14: at (1.830, -1.161, 1.173)
H15: at (-0.536, -0.998, -0.783)
H16: at (-2.761, 0.591, 1.976)
H17: at (-0.774, 2.104, 1.820)
H18: at (-0.649, 3.366, -0.258)
H19: at (-1.769, 2.147, -1.089)

SMILES: C=C/C=C/S[C@H](C#N)C=C

---

C1: at (-2.480, 2.641, -1.176)
O2: at (-1.476, 1.881, -0.528)
O3: at (-1.910, 0.495, -0.647)
C4: at (-0.920, -0.159, -1.411)
C5: at (0.383, -0.401, -0.673)
O6: at (1.346, -0.871, -1.270)
N7: at (0.382, -0.104, 0.634)
C8: at (1.574, -0.223, 1.450)
C9: at (1.806, -1.640, 1.968)
N10: at (2.057, -2.547, 0.998)
O11: at (1.774, -1.900, 3.156)
H12: at (-2.529, 2.398, -2.238)
H13: at (-2.172, 3.675, -1.043)
H14: at (-3.448, 2.475, -0.707)
H15: at (-0.702, 0.384, -2.330)
H16: at (-1.352, -1.127, -1.663)
H17: at (-0.460, 0.282, 1.026)
H18: at (1.476, 0.427, 2.314)
H19: at (2.431, 0.088, 0.852)
H20: at (2.177, -3.507, 1.264)
H21: at (2.044, -2.270, 0.028)

SMILES: COOCC(=O)NCC(N)=O

---

C1: at (0.604, 0.136, 1.429)
C2: at (0.473, -0.157, -0.075)
C3: at (-0.731, 0.590, -0.607)
N4: at (-0.478, 1.778, -1.186)
O5: at (-1.874, 0.164, -0.474)
C6: at (0.397, -1.673, -0.258)
O7: at (1.398, -2.326, -0.379)
O8: at (-0.813, -2.222, -0.200)
H9: at (-0.286, -0.197, 1.957)
H10: at (1.468, -0.390, 1.826)
H11: at (0.731, 1.203, 1.600)
H12: at (1.379, 0.165, -0.585)
H13: at (0.458, 2.104, -1.330)
H14: at (-1.250, 2.324, -1.523)
H15: at (-1.478, -1.500, -0.194)

SMILES: C[C@H](C(N)=O)C(=O)O

---

O1: at (2.237, -0.248, 2.859)
C2: at (2.104, 1.065, 2.326)
C3: at (2.013, 0.951, 0.820)
C4: at (0.858, 0.091, 0.316)
C5: at (0.921, -0.031, -1.205)
C6: at (-0.217, -0.880, -1.759)
C7: at (-1.569, -0.319, -1.328)
C8: at (-2.692, -1.142, -1.901)
F9: at (-2.683, -2.405, -1.389)
F10: at (-3.900, -0.601, -1.581)
C11: at (-1.650, -0.213, 0.192)
C12: at (-0.506, 0.634, 0.737)
H13: at (2.309, -0.184, 3.812)
H14: at (1.213, 1.552, 2.729)
H15: at (2.970, 1.677, 2.593)
H16: at (2.953, 0.535, 0.450)
H17: at (1.924, 1.960, 0.406)
H18: at (0.969, -0.909, 0.744)
H19: at (1.882, -0.454, -1.502)
H20: at (0.868, 0.973, -1.642)
H21: at (-0.124, -1.903, -1.385)
H22: at (-0.157, -0.929, -2.849)
H23: at (-1.685, 0.682, -1.758)
H24: at (-2.649, -1.232, -2.987)
H25: at (-2.611, 0.210, 0.486)
H26: at (-1.595, -1.217, 0.619)
H27: at (-0.606, 1.663, 0.371)
H28: at (-0.576, 0.676, 1.825)

SMILES: OCC[C@@H]1CC[C@@H](C(F)F)CC1

---

O1: at (-0.373, 0.608, -0.775)
C2: at (-0.317, 0.374, 0.416)
C3: at (-0.608, 1.412, 1.469)
C4: at (0.580, 2.364, 1.669)
C5: at (1.112, 2.954, 0.369)
O6: at (0.088, 3.502, -0.440)
S7: at (0.158, -1.195, 1.065)
C8: at (0.488, -2.064, -0.485)
C9: at (-0.767, -2.558, -1.135)
C10: at (-0.779, -3.834, -1.846)
O11: at (-1.351, -3.715, -0.541)
H12: at (-1.472, 1.979, 1.125)
H13: at (-0.861, 0.928, 2.411)
H14: at (1.394, 1.842, 2.177)
H15: at (0.247, 3.169, 2.324)
H16: at (1.801, 3.765, 0.598)
H17: at (1.671, 2.197, -0.187)
H18: at (-0.330, 2.759, -0.889)
H19: at (1.132, -2.903, -0.225)
H20: at (1.021, -1.377, -1.141)
H21: at (-1.478, -1.793, -1.423)
H22: at (0.132, -4.419, -1.891)
H23: at (-1.489, -3.995, -2.646)

SMILES: O=C(CCCO)SC[C@H]1CO1

---

C1: at (-0.409, 1.176, -1.355)
C2: at (-1.254, 0.363, -0.716)
C3: at (-0.837, -0.786, 0.113)
O4: at (-1.654, -1.557, 0.565)
C5: at (0.652, -1.005, 0.376)
C6: at (1.290, 0.122, 1.143)
O7: at (2.208, 0.787, 0.795)
Cl8: at (0.511, 0.392, 2.716)
H9: at (0.665, 1.058, -1.298)
H10: at (-0.778, 1.991, -1.958)
H11: at (-2.325, 0.492, -0.789)
H12: at (0.733, -1.917, 0.965)
H13: at (1.198, -1.115, -0.559)

SMILES: C=CC(=O)CC(=O)Cl